# Interaction energies, calculated (isolated molecules, molecules kept rigid in the shapes that they have in contact, zero with the same shapes far apart, ±0.4 kJ/mol)

## C=C/C=C/F and FC(F)F (fluoroform), F···C

distance (Å)  energy (kJ/mol)
2.84          -3.5
3.04          -9.7
3.24          -11.0
3.44          -10.3
3.64          -9.0
3.94          -6.9
4.24          -5.2
4.74          -3.3
5.24          -2.2
6.24          -1.1
7.24          -0.6
9.24          -0.3

## SC1CCC1 and N (ammonia), S···N

distance (Å)  energy (kJ/mol)
3.30          -8.0
3.50          -12.7
3.70          -13.7
3.90          -13.1
4.10          -11.7
4.40          -9.4
4.70          -7.3
5.20          -4.7
5.70          -3.1
6.70          -1.5
7.70          -0.7
9.70          -0.3

## C=C (ethylene) and OO (hydrogen peroxide), C···H

distance (Å)  energy (kJ/mol)
1.99          -6.1
2.19          -13.7
2.39          -15.4
2.59          -14.5
2.79          -12.6
3.09          -9.4
3.39          -6.8
3.89          -3.8
4.39          -2.2
5.39          -0.8
6.39          -0.3
8.39          -0.1

## C/N=N/CS and NC=O (formamide), N···H

distance (Å)  energy (kJ/mol)
1.72          -14.2
1.92          -30.3
2.12          -33.9
2.32          -31.9
2.52          -27.8
2.82          -21.2
3.12          -15.6
3.62          -9.1
4.12          -5.3
5.12          -1.9
6.12          -0.6
8.12          -0.1

## O=C=C/C=C/S and OC=O, S···O

distance (Å)  energy (kJ/mol)
3.08          -17.6
3.28          -26.5
3.48          -28.6
3.68          -27.3
3.88          -24.4
4.18          -19.3
4.48          -14.5
4.98          -8.6
5.48          -4.9
6.48          -1.6
7.48          -0.6
9.48          -0.2

## S=CC1CCC1 and C#N (hydrogen cyanide), S···H

distance (Å)  energy (kJ/mol)
2.17          -9.9
2.37          -17.8
2.57          -19.5
2.77          -18.5
2.97          -16.3
3.27          -12.8
3.57          -9.9
4.07          -6.4
4.57          -4.3
5.57          -2.0
6.57          -1.1
8.57          -0.4